Computed positions (Å) and forces (kcal/mol/Å, ±0.2), distorted molecules. Atoms in the order of the SMILES, hydrogens last

C=C/C=C\N:

Energy above the relaxed shape: 5.8 kcal/mol

{"atoms": ["C", "C", "C", "C", "N", "H", "H", "H", "H", "H", "H", "H"],
 "positions": [[-0.635, -0.182, -2.176], [-0.52, -0.023, -0.903], [0.691, -0.271, -0.137], [0.821, -0.157, 1.235], [-0.174, 0.278, 2.149], [-1.541, 0.036, -2.747], [0.193, -0.526, -2.801], [-1.397, 0.313, -0.368], [1.554, -0.673, -0.642], [1.778, -0.393, 1.711], [0.171, 0.674, 2.961], [-0.939, 0.687, 1.693]],
 "forces": [[-3.7, -9.9, -91.8], [7.5, 9.8, 71.9], [0.8, -3.9, 45.7], [-10.6, 9.8, -15.3], [29.8, -50.4, -54.8], [4.2, -1.7, 10.8], [-2.5, 1.7, 7.3], [-1.7, 2.1, 4.9], [1.2, 0.6, -4.9], [-9.8, 0.5, -6.5], [8.3, 22.8, 33.6], [-23.6, 18.7, -0.9]]}

NC/C=C/Cc1ccccc1:

Energy above the relaxed shape: 234.2 kcal/mol

{"atoms": ["N", "C", "C", "C", "C", "C", "C", "C", "C", "C", "C", "H", "H", "H", "H", "H", "H", "H", "H", "H", "H", "H", "H", "H"],
 "positions": [[3.545, 0.714, -0.802], [2.439, 1.276, -1.347], [1.23, 1.034, -0.965], [0.384, 1.847, -0.17], [-1.133, 1.586, 0.479], [-1.148, 0.112, 0.64], [-2.038, -0.501, -0.327], [-2.391, -1.805, -0.413], [-1.857, -2.721, 0.79], [-1.11, -2.037, 1.549], [-0.589, -0.618, 1.462], [3.431, -0.122, -0.974], [3.784, 0.86, 0.133], [2.539, 2.349, -1.442], [2.352, 1.031, -2.626], [1.019, -0.074, -0.753], [0.676, 2.793, -0.416], [-1.588, 2.064, -0.007], [-0.799, 1.805, 1.594], [-2.328, 0.114, -1.118], [-2.861, -2.421, -1.208], [-2.102, -3.629, 0.716], [-0.723, -2.728, 2.497], [-0.105, -0.298, 2.203]],
 "forces": [[72.5, 165.7, 20.1], [113.7, 123.1, -191.4], [-257.7, -101.2, 181.4], [-4.5, -69.1, -55.8], [437.1, -276.9, 331.3], [-150.9, 89.7, -174.6], [-1.1, -25.4, -16.0], [34.6, -73.3, 60.8], [-56.9, 185.9, -156.5], [133.9, 9.0, 160.1], [-47.7, -209.4, 20.3], [-5.3, -251.6, -34.8], [-4.0, 14.2, 34.5], [10.4, 17.2, 2.2], [20.6, 5.9, 68.5], [0.5, 25.0, -19.4], [4.0, 75.8, 8.8], [-295.9, 267.3, -263.5], [-37.1, 26.8, -49.1], [-13.7, 24.5, -26.4], [-0.4, 31.8, 8.4], [-39.0, -159.2, 8.4], [-11.1, 51.0, -49.2], [98.2, 53.2, 132.1]]}